Conformers of Cc1cccc(C(=O)NCc2ccccc2)c1 (calculated, isolated molecules, atoms numbered as in the SMILES, hydrogens last, ±0.4 kJ/mol)

{"conformer": "1", "shape": "C5-C6-C7-O8 -157°; C6-C7-N9-C10 175°; C7-N9-C10-C11 -94°; N9-C10-C11-C12 66°", "energy_above_the_lowest_kj_per_mol": 0.0}
{"conformer": "2", "shape": "C5-C6-C7-O8 23°; C6-C7-N9-C10 175°; C7-N9-C10-C11 -91°; N9-C10-C11-C12 72°", "energy_above_the_lowest_kj_per_mol": 0.7}
{"conformer": "3", "shape": "C5-C6-C7-O8 26°; C6-C7-N9-C10 174°; C7-N9-C10-C11 -89°; N9-C10-C11-C12 -104°", "energy_above_the_lowest_kj_per_mol": 0.9}
{"conformer": "4", "shape": "C5-C6-C7-O8 -158°; C6-C7-N9-C10 176°; C7-N9-C10-C11 176°; N9-C10-C11-C12 -81°", "energy_above_the_lowest_kj_per_mol": 2.5}
{"conformer": "5", "shape": "C5-C6-C7-O8 -24°; C6-C7-N9-C10 -180°; C7-N9-C10-C11 -144°; N9-C10-C11-C12 -121°", "energy_above_the_lowest_kj_per_mol": 2.7}